Acidities (calculated, isolated molecules, 298.15 K, from a machine-learned potential, ±0.5 kcal/mol):

O=CC1NC(=O)C1c1cccs1:

ion formed: atom; deprotonation enthalpy (kcal/mol)
- O=CC1[N-]C(=O)C1c1cccs1: N; 342.2
- O=CC1NC(=O)[C-]1c1cccs1: C; 343.6
- O=C[C-]1NC(=O)C1c1cccs1: C; 351.9

C=CCN(C)C(=O)CBr:

- C=CCN(C)C(=O)[CH-]Br: C; 364.6

O=C1CC(O)CCN1Cl:

- O=C1[CH-]C(O)CCN1Cl: C; 355.9
- O=C1CC([O-])CCN1Cl: O; 359.2